A relaxed molecule: calculated positions (Å); atoms in the order of the SMILES, hydrogens last

atom x y z
F1 0.979 -0.826 -2.013
C2 1.037 -0.749 -0.653
F3 1.257 -2.019 -0.213
C4 -0.238 -0.224 -0.108
C5 -0.260 0.886 0.629
S6 -1.647 1.657 1.349
H7 1.902 -0.143 -0.386
H8 -1.131 -0.788 -0.344
H9 0.660 1.419 0.839
H10 -2.558 0.787 0.899

Bonds of each atom but hydrogen, with their lengths:
F1: C2 1.363
C2: F1 1.363, F3 1.362, C4 1.483, H7 1.089
F3: C2 1.362
C4: C2 1.483, C5 1.333, H8 1.082
C5: C4 1.333, S6 1.743, H9 1.084
S6: C5 1.743, H10 1.338

Double bond: C4=C5

C4=C5 E: C2 and S6 on opposite sides

SMILES: FC(F)/C=C/S